Torsional energies, calculated (gas phase, the rest relaxed at each angle, atoms numbered as in the SMILES, hydrogens last, ±0.4 kJ/mol)

**C[C@@H](Br)S(C)(=O)=O**

{"c1_c2_s4_c5_angle_degrees": 0, "torsional_energy_kj_per_mol": 28.7}
{"c1_c2_s4_c5_angle_degrees": 30, "torsional_energy_kj_per_mol": 20.5}
{"c1_c2_s4_c5_angle_degrees": 60, "torsional_energy_kj_per_mol": 11.4}
{"c1_c2_s4_c5_angle_degrees": 90, "torsional_energy_kj_per_mol": 16.6}
{"c1_c2_s4_c5_angle_degrees": 120, "torsional_energy_kj_per_mol": 23.8}
{"c1_c2_s4_c5_angle_degrees": 150, "torsional_energy_kj_per_mol": 10.1}
{"c1_c2_s4_c5_angle_degrees": 180, "torsional_energy_kj_per_mol": 0.0}
{"c1_c2_s4_c5_angle_degrees": 210, "torsional_energy_kj_per_mol": 7.5}
{"c1_c2_s4_c5_angle_degrees": 240, "torsional_energy_kj_per_mol": 16.7}
{"c1_c2_s4_c5_angle_degrees": 270, "torsional_energy_kj_per_mol": 8.2}
{"c1_c2_s4_c5_angle_degrees": 300, "torsional_energy_kj_per_mol": 3.2}
{"c1_c2_s4_c5_angle_degrees": 330, "torsional_energy_kj_per_mol": 15.3}

**O/N=C/C[SiH3]**

{"n2_c3_c4_si5_angle_degrees": 0, "torsional_energy_kj_per_mol": 0.0}
{"n2_c3_c4_si5_angle_degrees": 30, "torsional_energy_kj_per_mol": 3.4}
{"n2_c3_c4_si5_angle_degrees": 60, "torsional_energy_kj_per_mol": 6.4}
{"n2_c3_c4_si5_angle_degrees": 90, "torsional_energy_kj_per_mol": 2.3}
{"n2_c3_c4_si5_angle_degrees": 120, "torsional_energy_kj_per_mol": 1.5}
{"n2_c3_c4_si5_angle_degrees": 150, "torsional_energy_kj_per_mol": 7.9}
{"n2_c3_c4_si5_angle_degrees": 180, "torsional_energy_kj_per_mol": 13.9}
{"n2_c3_c4_si5_angle_degrees": 210, "torsional_energy_kj_per_mol": 7.9}
{"n2_c3_c4_si5_angle_degrees": 240, "torsional_energy_kj_per_mol": 1.5}
{"n2_c3_c4_si5_angle_degrees": 270, "torsional_energy_kj_per_mol": 2.3}
{"n2_c3_c4_si5_angle_degrees": 300, "torsional_energy_kj_per_mol": 6.4}
{"n2_c3_c4_si5_angle_degrees": 330, "torsional_energy_kj_per_mol": 3.4}

**C=Cc1cnco1**

{"c1_c2_c3_c4_angle_degrees": 0, "torsional_energy_kj_per_mol": 6.4}
{"c1_c2_c3_c4_angle_degrees": 30, "torsional_energy_kj_per_mol": 7.7}
{"c1_c2_c3_c4_angle_degrees": 60, "torsional_energy_kj_per_mol": 14.0}
{"c1_c2_c3_c4_angle_degrees": 90, "torsional_energy_kj_per_mol": 22.6}
{"c1_c2_c3_c4_angle_degrees": 120, "torsional_energy_kj_per_mol": 18.4}
{"c1_c2_c3_c4_angle_degrees": 150, "torsional_energy_kj_per_mol": 5.2}
{"c1_c2_c3_c4_angle_degrees": 180, "torsional_energy_kj_per_mol": 0.0}
{"c1_c2_c3_c4_angle_degrees": 210, "torsional_energy_kj_per_mol": 5.2}
{"c1_c2_c3_c4_angle_degrees": 240, "torsional_energy_kj_per_mol": 18.4}
{"c1_c2_c3_c4_angle_degrees": 270, "torsional_energy_kj_per_mol": 22.6}
{"c1_c2_c3_c4_angle_degrees": 300, "torsional_energy_kj_per_mol": 14.0}
{"c1_c2_c3_c4_angle_degrees": 330, "torsional_energy_kj_per_mol": 7.7}

**CS[C@@H]1C[C@@H]1P(C)C**

{"c4_c5_p6_c7_angle_degrees": 0, "torsional_energy_kj_per_mol": 19.2}
{"c4_c5_p6_c7_angle_degrees": 30, "torsional_energy_kj_per_mol": 22.8}
{"c4_c5_p6_c7_angle_degrees": 60, "torsional_energy_kj_per_mol": 9.9}
{"c4_c5_p6_c7_angle_degrees": 90, "torsional_energy_kj_per_mol": 2.6}
{"c4_c5_p6_c7_angle_degrees": 120, "torsional_energy_kj_per_mol": 1.8}
{"c4_c5_p6_c7_angle_degrees": 150, "torsional_energy_kj_per_mol": 4.5}
{"c4_c5_p6_c7_angle_degrees": 180, "torsional_energy_kj_per_mol": 0.0}
{"c4_c5_p6_c7_angle_degrees": 210, "torsional_energy_kj_per_mol": 2.5}
{"c4_c5_p6_c7_angle_degrees": 240, "torsional_energy_kj_per_mol": 14.3}
{"c4_c5_p6_c7_angle_degrees": 270, "torsional_energy_kj_per_mol": 24.0}
{"c4_c5_p6_c7_angle_degrees": 300, "torsional_energy_kj_per_mol": 17.9}
{"c4_c5_p6_c7_angle_degrees": 330, "torsional_energy_kj_per_mol": 12.5}

**CC=C=CSC**

{"c3_c4_s5_c6_angle_degrees": 0, "torsional_energy_kj_per_mol": 0.0}
{"c3_c4_s5_c6_angle_degrees": 30, "torsional_energy_kj_per_mol": 5.5}
{"c3_c4_s5_c6_angle_degrees": 60, "torsional_energy_kj_per_mol": 12.6}
{"c3_c4_s5_c6_angle_degrees": 90, "torsional_energy_kj_per_mol": 12.9}
{"c3_c4_s5_c6_angle_degrees": 120, "torsional_energy_kj_per_mol": 9.6}
{"c3_c4_s5_c6_angle_degrees": 150, "torsional_energy_kj_per_mol": 8.9}
{"c3_c4_s5_c6_angle_degrees": 180, "torsional_energy_kj_per_mol": 10.6}
{"c3_c4_s5_c6_angle_degrees": 210, "torsional_energy_kj_per_mol": 8.9}
{"c3_c4_s5_c6_angle_degrees": 240, "torsional_energy_kj_per_mol": 9.6}
{"c3_c4_s5_c6_angle_degrees": 270, "torsional_energy_kj_per_mol": 12.9}
{"c3_c4_s5_c6_angle_degrees": 300, "torsional_energy_kj_per_mol": 12.6}
{"c3_c4_s5_c6_angle_degrees": 330, "torsional_energy_kj_per_mol": 5.5}